Reaction energies, calculated (gas phase, 298.15 K, ±3 kJ/mol)

reaction: heat of reaction (kJ/mol), Gibbs energy of reaction (kJ/mol)
SC1CC(Cl)C(Cl)N1 + Cl (hydrogen chloride) -> SC1CC(Cl)CN1 + ClCl (chlorine): 144.4, 142.6
SC1C=CCN1 + Cl (hydrogen chloride) -> SC1CC(Cl)CN1: -55.2, -9.4
SC1CC=CN1 + Cl (hydrogen chloride) -> SC1CC(Cl)CN1: -39.2, 5.3
OC1CNC(S)C1 + Cl (hydrogen chloride) -> SC1CC(Cl)CN1 + O (water): -15.8, -17.9
SC1CC(Cl)(Cl)CN1 + Cl (hydrogen chloride) -> SC1CC(Cl)CN1 + ClCl (chlorine): 115.8, 113.0
SC1CCC2(Cl)CCSC12 + Cl (hydrogen chloride) -> SC1CCC2CCSC12 + ClCl (chlorine): 131.2, 128.1
O=S1CCC2CCC(S)C21 + O (water) -> SC1CCC2CCSC12 + OO (hydrogen peroxide): 215.1, 209.9
SC1C(Cl)CC2CCSC21 + Cl (hydrogen chloride) -> SC1CCC2CCSC12 + ClCl (chlorine): 126.1, 123.2
SC1CCCCCCC1 -> SC1CCCC2CCC12 + [H][H] (hydrogen): 97.5, 63.7
CC1CCCC(S)C1C -> SC1CCCC2CCC12 + [H][H] (hydrogen): 150.0, 120.0
SC1CCCC2(Cl)CCC12 + Cl (hydrogen chloride) -> SC1CCCC2CCC12 + ClCl (chlorine): 147.0, 144.2
SC1(Cl)CCCC2CCC21 + Cl (hydrogen chloride) -> SC1CCCC2CCC12 + ClCl (chlorine): 128.0, 124.5
SC1CCCCCC1Cl + Cl (hydrogen chloride) -> SC1CCCCCC1 + ClCl (chlorine): 131.1, 126.6
SC1CCCCC(Cl)C1 + Cl (hydrogen chloride) -> SC1CCCCCC1 + ClCl (chlorine): 131.5, 128.1
SC1(Cl)CCCCCCC1 + Cl (hydrogen chloride) -> SC1CCCCCCC1 + ClCl (chlorine): 130.9, 127.2
SC1CCCCC(Cl)CC1 + Cl (hydrogen chloride) -> SC1CCCCCCC1 + ClCl (chlorine): 132.9, 131.0
SC1CCCC(Cl)OC1 + Cl (hydrogen chloride) -> SC1CCCCOC1 + ClCl (chlorine): 148.5, 147.1
SC1COCCC(Cl)C1 + Cl (hydrogen chloride) -> SC1CCCCOC1 + ClCl (chlorine): 129.5, 128.9
SC1CCC(Cl)NC1 + Cl (hydrogen chloride) -> SC1CCCNC1 + ClCl (chlorine): 133.8, 131.8
SC1CCCNC1Cl + Cl (hydrogen chloride) -> SC1CCCNC1 + ClCl (chlorine): 149.7, 146.3